**Reaction enthalpies from bond strengths (computed, gas phase, 298.15 K, bond dissociation enthalpies in kcal/mol, from a machine-learned potential, ±0.5 kcal/mol)**

C=Cc1cnccc1O + methane, C -> propene, C=CC + Oc1ccncc1: ΔH 6.5 kcal/mol
  broken: C-C in C=Cc1cnccc1O 116.7, C-H in methane, C 104.7
  formed: C-C in propene, C=CC 101.1, C-H in Oc1ccncc1 113.8